# Calculated conformers (isolated molecules, atoms numbered as in the SMILES, hydrogens last, from a machine-learned potential, ±0.4 kJ/mol)

## CN(C)c1cncc(N[C@@H](OCC(=O)O)C(=O)O)n1

| conformer | shape | energy above the lowest (kJ/mol) |
| --- | --- | --- |
| 1 | C1-N2-C4-C5 14°; C7-C8-N9-C10 164°; C8-N9-C10-O11 100°; N9-C10-O11-C12 -99°; C10-O11-C12-C13 -78°; hydrogen bond O18-H···O14 1.86 Å | 0.0 |
| 2 | C1-N2-C4-C5 13°; C7-C8-N9-C10 155°; C8-N9-C10-O11 82°; N9-C10-O11-C12 57°; C10-O11-C12-C13 -116°; hydrogen bond O15-H···O11 2.07 Å; hydrogen bond O15-H···N19 2.07 Å | 12.7 |
| 3 | C1-N2-C4-C5 -8°; C7-C8-N9-C10 -148°; C8-N9-C10-O11 146°; N9-C10-O11-C12 58°; C10-O11-C12-C13 136°; hydrogen bond O15-H···O17 1.79 Å; hydrogen bond O18-H···N19 1.68 Å | 24.0 |
| 4 | C1-N2-C4-C5 166°; C7-C8-N9-C10 172°; C8-N9-C10-O11 -177°; N9-C10-O11-C12 -65°; C10-O11-C12-C13 95°; hydrogen bond N9-H···O14 2.22 Å | 25.0 |
| 5 | C1-N2-C4-C5 165°; C7-C8-N9-C10 169°; C8-N9-C10-O11 177°; N9-C10-O11-C12 72°; C10-O11-C12-C13 93° | 39.8 |

## CN(C)c1cncc(S(=O)(=O)[C@@](S)(C=O)[P@@](C)CCCO)n1

| conformer | shape | energy above the lowest (kJ/mol) |
| --- | --- | --- |
| 1 | C1-N2-C4-C5 -169°; C7-C8-S9-O10 11°; C8-S9-C12-S13 -51°; S9-C12-S13-H31 -62°; S9-C12-C14-O15 -143° | 0.0 |
| 2 | C1-N2-C4-C5 172°; C7-C8-S9-O10 -11°; C8-S9-C12-S13 -76°; S9-C12-S13-H31 47°; S9-C12-C14-O15 1°; hydrogen bond O21-H···O11 2.12 Å | 6.8 |
| 3 | C1-N2-C4-C5 9°; C7-C8-S9-O10 -121°; C8-S9-C12-S13 -56°; S9-C12-S13-H31 -51°; S9-C12-C14-O15 -138° | 9.0 |
| 4 | C1-N2-C4-C5 -13°; C7-C8-S9-O10 129°; C8-S9-C12-S13 -174°; S9-C12-S13-H31 87°; S9-C12-C14-O15 -99° | 12.9 |
| 5 | C1-N2-C4-C5 9°; C7-C8-S9-O10 124°; C8-S9-C12-S13 -178°; S9-C12-S13-H31 43°; S9-C12-C14-O15 141° | 13.3 |

## CN(C)c1cncc(S(=O)(=O)[C@@](S)(C=O)[P@](C)CCCO)n1

| conformer | shape | energy above the lowest (kJ/mol) |
| --- | --- | --- |
| 1 | C1-N2-C4-C5 -12°; C7-C8-S9-O10 -125°; C8-S9-C12-S13 -59°; S9-C12-S13-H31 128°; S9-C12-C14-O15 -139° | 0.0 |
| 2 | C1-N2-C4-C5 172°; C7-C8-S9-O10 -2°; C8-S9-C12-S13 -178°; S9-C12-S13-H31 42°; S9-C12-C14-O15 137° | 4.6 |
| 3 | C1-N2-C4-C5 -178°; C7-C8-S9-O10 130°; C8-S9-C12-S13 171°; S9-C12-S13-H31 50°; S9-C12-C14-O15 134° | 6.2 |
| 4 | C1-N2-C4-C5 -7°; C7-C8-S9-O10 119°; C8-S9-C12-S13 -172°; S9-C12-S13-H31 -161°; S9-C12-C14-O15 143° | 9.2 |
| 5 | C1-N2-C4-C5 165°; C7-C8-S9-O10 -119°; C8-S9-C12-S13 -52°; S9-C12-S13-H31 82°; S9-C12-C14-O15 73° | 12.8 |